Electron affinities of radicals (computed, gas phase, 298.15 K, machine-learned potential, ±1.8 kJ/mol)

| radical | anion | electron affinity (kJ/mol) |
| --- | --- | --- |
| C=C([O])CCN | C=C([O-])CCN | 191 |